Computed acidities of CN=C(CF)CC(=O)OC (isolated molecules, 298.15 K, ±2 kJ/mol)

ion formed: atom, deprotonation enthalpy (kJ/mol)
CN=C([CH-]C(=O)OC)CF: C, 1442